Enthalpies of homolysis, calculated (gas phase, 298.15 K, ±0.03 eV):

CC(=O)OCC(N)(C#N)Oc1ccccc1:

| bond | radicals formed | enthalpy of homolysis (eV) |
| --- | --- | --- |
| C-C | methyl radical, [CH3] + N#CC(N)(CO[C]=O)Oc1ccccc1 | 4.160 |
| C-O | acetyl radical, C[C]=O + N#CC(N)(C[O])Oc1ccccc1 | 4.293 |
| C-O | CC([O])=O + [CH2]C(N)(C#N)Oc1ccccc1 | 3.890 |
| C-C | [CH2]OC(C)=O + N#C[C](N)Oc1ccccc1 | 3.310 |
| C-N | CC(=O)OC[C](C#N)Oc1ccccc1 + amino radical, [NH2] | 3.518 |
| C-C | CC(=O)OC[C](N)Oc1ccccc1 + [C]#N | 4.639 |
| C-O | CC(=O)OC[C](N)C#N + phenoxy radical, [O]c1ccccc1 | 2.124 |
| C-O | CC(=O)OCC(N)([O])C#N + phenyl radical, [c]1ccccc1 | 4.371 |
| C-H | [CH2]C(=O)OCC(N)(C#N)Oc1ccccc1 + hydrogen atom, [H] | 4.280 |
| C-H | CC(=O)O[CH]C(N)(C#N)Oc1ccccc1 + hydrogen atom, [H] | 4.354 |
| N-H | CC(=O)OCC([NH])(C#N)Oc1ccccc1 + hydrogen atom, [H] | 4.604 |
| C-H | CC(=O)OCC(N)(C#N)Oc1[c]cccc1 + hydrogen atom, [H] | 4.837 |
| C-H | CC(=O)OCC(N)(C#N)Oc1c[c]ccc1 + hydrogen atom, [H] | 4.892 |
| C-H | CC(=O)OCC(N)(C#N)Oc1cc[c]cc1 + hydrogen atom, [H] | 4.890 |

COC(=O)C(O)(C#N)Cc1ccc(F)cc1:

| bond | radicals formed | enthalpy of homolysis (eV) |
| --- | --- | --- |
| C-O | methyl radical, [CH3] + N#CC(O)(Cc1ccc(F)cc1)C([O])=O | 4.049 |
| C-O | methoxy radical, C[O] + N#CC(O)([C]=O)Cc1ccc(F)cc1 | 4.506 |
| C-C | CO[C]=O + N#C[C](O)Cc1ccc(F)cc1 | 3.446 |
| C-O | COC(=O)[C](C#N)Cc1ccc(F)cc1 + hydroxyl radical, [OH] | 3.584 |
| C-C | COC(=O)[C](O)Cc1ccc(F)cc1 + [C]#N | 4.297 |
| C-C | COC(=O)[C](O)C#N + [CH2]c1ccc(F)cc1 | 2.620 |
| C-C | [CH2]C(O)(C#N)C(=O)OC + Fc1cc[c]cc1 | 4.648 |
| C-F | COC(=O)C(O)(C#N)Cc1cc[c]cc1 + fluorine atom, [F] | 5.490 |
| C-H | [CH2]OC(=O)C(O)(C#N)Cc1ccc(F)cc1 + hydrogen atom, [H] | 4.374 |
| O-H | COC(=O)C([O])(C#N)Cc1ccc(F)cc1 + hydrogen atom, [H] | 4.848 |
| C-H | COC(=O)C(O)(C#N)[CH]c1ccc(F)cc1 + hydrogen atom, [H] | 4.027 |
| C-H | COC(=O)C(O)(C#N)Cc1[c]cc(F)cc1 + hydrogen atom, [H] | 4.901 |
| C-H | COC(=O)C(O)(C#N)Cc1c[c]c(F)cc1 + hydrogen atom, [H] | 4.999 |

N#Cc1ccc(Cl)c(F)c1:

| bond | radicals formed | enthalpy of homolysis (eV) |
| --- | --- | --- |
| C-C | [C]#N + Fc1c[c]ccc1Cl | 5.753 |
| C-Cl | N#Cc1cc[c]c(F)c1 + chlorine atom, [Cl] | 4.184 |
| C-F | N#Cc1c[c]c(Cl)cc1 + fluorine atom, [F] | 5.429 |
| C-H | N#Cc1[c]cc(Cl)c(F)c1 + hydrogen atom, [H] | 5.013 |
| C-H | N#Cc1c[c]c(Cl)c(F)c1 + hydrogen atom, [H] | 5.000 |
| C-H | N#Cc1[c]c(F)c(Cl)cc1 + hydrogen atom, [H] | 5.084 |